## Proton affinities of O=C(C[SiH3])Cc1ccc([N+](=O)[O-])cc1, calculated (gas phase, 298.15 K, ±0.6 kcal/mol)

ion formed,atom,proton affinity (kcal/mol)
O=[N+]([O-])c1ccc(CC(=[OH+])C[SiH3])cc1,O,200.9